Computed reaction energies (gas phase, 298.15 K, ±0.016 to 0.04 eV)

| reaction | type | reaction enthalpy (eV) | ΔG (eV) |
| --- | --- | --- | --- |
| CC(C)CON=O + C -> CCC + CCON=O | exchange of groups with methane | 0.197 | 0.116 |
| CC(C)CON=O + ClCl -> CC(C)C(Cl)ON=O + Cl | chlorination of a saturated carbon | -1.352 | -1.320 |
| CC(C)CON=O + ClCl -> CC(CCl)CON=O + Cl | chlorination of a saturated carbon | -1.233 | -1.203 |
| CC(C)CON=O + O -> CC(C)CO + O=NO | hydrolysis of the nitrite | 0.267 | 0.221 |
| NC1CC1 + ClCl -> NC1(Cl)CC1 + Cl | chlorination of a saturated carbon | -1.437 | -1.410 |
| NC1CC1 + [H][H] -> CCCN | opening of the three-membered ring with hydrogen | -1.527 | -1.201 |
| NC1CC1 + ClCl -> NC1CC1Cl + Cl | chlorination of a saturated carbon | -1.231 | -1.217 |
| NC1CC1 + [H][H] -> CC(C)N | opening of the three-membered ring with hydrogen | -1.678 | -1.338 |
| COc1ccnc(C(C)=O)n1 + NO -> COc1ccnc(C(C)=NO)n1 + O | oxime formation | -0.552 | -0.443 |
| COc1ccnc(C(C)=O)n1 + C -> CC=O + COc1ccnc(C)n1 | exchange of groups with methane | 0.211 | 0.092 |
| COc1ccnc(C(C)=O)n1 + O -> COc1ccnc(C(C)(O)O)n1 | hydration of the carbonyl group | -0.336 | 0.177 |
| COc1ccnc(C(C)=O)n1 + ClCl -> COc1cc(Cl)nc(C(C)=O)n1 + Cl | chlorination of the aromatic ring | -1.306 | -1.285 |
| CSC(C)CN(C)C + C -> CC + CSCCN(C)C | exchange of groups with methane | 0.190 | 0.146 |
| CSC(C)CN(C)C + C -> CCN(C)C + CCSC | exchange of groups with methane | 0.186 | 0.089 |
| CSC(C)CN(C)C + ClCl -> CSC(C)CN(C)CCl + Cl | chlorination of a saturated carbon | -1.520 | -1.475 |
| CSC(C)CN(C)C + OO -> CC(CN(C)C)S(C)=O + O | oxidation of the sulfur atom with hydrogen peroxide | -2.302 | -2.206 |
| CSC(N)C(=O)OCC(F)(F)F + OO -> CS(=O)C(N)C(=O)OCC(F)(F)F + O | oxidation of the sulfur atom with hydrogen peroxide | -2.233 | -2.167 |
| CSC(N)C(=O)OCC(F)(F)F + O -> CSC(N)C(=O)O + OCC(F)(F)F | hydrolysis of the C(=O)-O bond | 0.089 | 0.002 |
| CSC(N)C(=O)OCC(F)(F)F + C -> CCOC(=O)C(N)SC + FC(F)F | exchange of groups with methane | 0.160 | 0.067 |
| CSC(N)C(=O)OCC(F)(F)F + C -> CC(=O)OCC(F)(F)F + CSCN | exchange of groups with methane | 0.145 | -0.019 |
| C#CCC1COOO1 + ClCl -> C#CCC1(Cl)COOO1 + Cl | chlorination of a saturated carbon | -1.226 | -1.201 |
| C#CCC1COOO1 + [H][H] -> C=CCC1COOO1 | hydrogenation of the C#C bond to C=C | -1.728 | -1.356 |
| C#CCC1COOO1 + ClCl -> C#CC(Cl)C1COOO1 + Cl | chlorination of a saturated carbon | -1.034 | -1.013 |
| C#CCC1COOO1 + C -> C#CC + CC1COOO1 | exchange of groups with methane | 0.076 | 0.025 |
| CN(C)CCCP(C)(C)=O + ClCl -> CN(C)CCC(Cl)P(C)(C)=O + Cl | chlorination of a saturated carbon | -1.302 | -1.269 |
| CN(C)CCCP(C)(C)=O + ClCl -> CN(C)C(Cl)CCP(C)(C)=O + Cl | chlorination of a saturated carbon | -1.572 | -1.553 |
| CN(C)CCCP(C)(C)=O + C -> CCN(C)C + CCP(C)(C)=O | exchange of groups with methane | 0.165 | 0.048 |
| CN(C)CCCP(C)(C)=O + C -> CCCN(C)C + CP(C)(C)=O | exchange of groups with methane | 0.111 | 0.027 |
| C=CC(C=C)OC=CC1CC1 + O -> C=CC(OC=CC1CC1)C(C)O | addition of water to the C=C bond | -0.630 | -0.109 |
| C=CC(C=C)OC=CC1CC1 + BrBr -> C=CC(OC=CC1CC1)C(Br)CBr | addition of bromine to the C=C bond | -1.279 | -0.738 |
| C=CC(C=C)OC=CC1CC1 + [H][H] -> C=CC(CC)OC=CC1CC1 | hydrogenation of the C=C bond | -1.342 | -0.965 |
| C=CC(C=C)OC=CC1CC1 + C -> C=COC(C=C)C=C + CC1CC1 | exchange of groups with methane | 0.200 | 0.140 |
| NC(=O)c1cc(O)cc(Br)n1 + C -> Cc1cc(O)cc(Br)n1 + NC=O | exchange of groups with methane | 0.460 | 0.330 |
| NC(=O)c1cc(O)cc(Br)n1 + ClCl -> NC(=O)c1nc(Br)cc(O)c1Cl + Cl | chlorination of the aromatic ring | -1.049 | -1.016 |
| NC(=O)c1cc(O)cc(Br)n1 + Cl -> NC(=O)c1cc(O)cc(Cl)n1 + Br | exchange of bromine for chlorine | 0.023 | 0.023 |
| NC(=O)c1cc(O)cc(Br)n1 + O[N+](=O)[O-] -> NC(=O)c1cc(O)c([N+](=O)[O-])c(Br)n1 + O | nitration of the aromatic ring with nitric acid | -0.970 | -0.887 |
| CC(C)(C)c1cc2cccc(C3CC3)c2[nH]1 + ClCl -> CC(C)(C)c1cc2cc(Cl)cc(C3CC3)c2[nH]1 + Cl | chlorination of the aromatic ring | -1.295 | -1.275 |
| CC(C)(C)c1cc2cccc(C3CC3)c2[nH]1 + ClCl -> CC(C)(C)c1cc2cccc(C3CC3Cl)c2[nH]1 + Cl | chlorination of a saturated carbon | -1.281 | -1.250 |
| CC(C)(C)c1cc2cccc(C3CC3)c2[nH]1 + O[N+](=O)[O-] -> CC(C)(C)c1cc2ccc([N+](=O)[O-])c(C3CC3)c2[nH]1 + O | nitration of the aromatic ring with nitric acid | -1.310 | -1.228 |
| CC(C)(C)c1cc2cccc(C3CC3)c2[nH]1 + ClCl -> CC(C)(C)c1cc2ccc(Cl)c(C3CC3)c2[nH]1 + Cl | chlorination of the aromatic ring | -1.276 | -1.242 |
| Nc1ccc(N2CCCO2)cc1 + ClCl -> Nc1ccc(N2CCCO2)c(Cl)c1 + Cl | chlorination of the aromatic ring | -1.229 | -1.208 |
| Nc1ccc(N2CCCO2)cc1 + O[N+](=O)[O-] -> Nc1ccc(N2CCCO2)cc1[N+](=O)[O-] + O | nitration of the aromatic ring with nitric acid | -1.428 | -1.357 |
| Nc1ccc(N2CCCO2)cc1 + ClCl -> Nc1ccc(N2CCCO2)cc1Cl + Cl | chlorination of the aromatic ring | -1.339 | -1.305 |
| Nc1ccc(N2CCCO2)cc1 + ClCl -> Nc1ccc(N2OCCC2Cl)cc1 + Cl | chlorination of a saturated carbon | -1.300 | -1.277 |
| BCc1ccc(F)cc1 + ClCl -> BCc1ccc(F)cc1Cl + Cl | chlorination of the aromatic ring | -1.333 | -1.282 |
| BCc1ccc(F)cc1 + C -> BC + Cc1ccc(F)cc1 | exchange of groups with methane | 0.072 | -0.050 |
| BCc1ccc(F)cc1 + ClCl -> BC(Cl)c1ccc(F)cc1 + Cl | chlorination of a saturated carbon | -1.190 | -1.168 |
| BCc1ccc(F)cc1 + ClCl -> BCc1ccc(F)c(Cl)c1 + Cl | chlorination of the aromatic ring | -1.150 | -1.133 |